Effects of one substituent (calculated, gas phase, 298.15 K, machine-learned potential, ±0.6 kcal/mol):

Bond dissociation enthalpy:

| substituent | molecule | product | bond dissociation enthalpy (kcal/mol) |
| --- | --- | --- | --- |
| acetyl | CC(=O)CCc1cccc(Cl)c1 | CC(=O)CCc1c[c]cc(Cl)c1 + [H] | 112.7 |
| methoxycarbonyl | COC(=O)CCc1cccc(Cl)c1 | COC(=O)CCc1c[c]cc(Cl)c1 + [H] | 112.7 |
| methylsulfonyl | CS(=O)(=O)CCc1cccc(Cl)c1 | CS(=O)(=O)CCc1c[c]cc(Cl)c1 + [H] | 113.1 |
| cyano | N#CCCc1cccc(Cl)c1 | N#CCCc1c[c]cc(Cl)c1 + [H] | 113.1 |
| nitro | O=[N+]([O-])CCc1cccc(Cl)c1 | O=[N+]([O-])CCc1c[c]cc(Cl)c1 + [H] | 113.1 |

| substituent | molecule | product | bond dissociation enthalpy (kcal/mol) |
| --- | --- | --- | --- |
| benzyl | Fc1ccc2ccc(Cc3ccccc3)nc2c1 | Fc1[c]cc2ccc(Cc3ccccc3)nc2c1 + [H] | 115.4 |
| methoxycarbonyl | COC(=O)c1ccc2ccc(F)cc2n1 | COC(=O)c1ccc2c[c]c(F)cc2n1 + [H] | 115.4 |
| aminomethyl | NCc1ccc2ccc(F)cc2n1 | NCc1ccc2c[c]c(F)cc2n1 + [H] | 115.5 |
| carbamoyl | NC(=O)c1ccc2ccc(F)cc2n1 | NC(=O)c1ccc2c[c]c(F)cc2n1 + [H] | 115.5 |
| chloro | Fc1ccc2ccc(Cl)nc2c1 | Fc1[c]cc2ccc(Cl)nc2c1 + [H] | 115.6 |

Proton affinity:

| substituent | molecule | product | proton affinity (kcal/mol) |
| --- | --- | --- | --- |
| H | COCCC(=O)CO | COCCC(=[OH+])CO | 202.8 |
| fluoromethyl | COCCC(=O)C(O)CF | COCCC(=[OH+])C(O)CF | 205.4 |
| chloromethyl | COCCC(=O)C(O)CCl | COCCC(=[OH+])C(O)CCl | 206.7 |
| 2-furyl | COCCC(=O)C(O)c1ccco1 | COCCC(=[OH+])C(O)c1ccco1 | 207.8 |
| propynyl | CC#CC(O)C(=O)CCOC | CC#CC(O)C(=[OH+])CCOC | 209.0 |